# Calculated bonds broken and formed (gas phase, 298.15 K, bond dissociation enthalpies in kJ/mol, ±2 kJ/mol)

C#CCNC(=O)OCCO + N → C#CCNN + O=COCCO
Broken: N-C in C#CCNC(=O)OCCO 427.3, N-H in N 448.6
Formed: N-N in C#CCNN 278.0, C-H in O=COCCO 414.5
ΔH = 875.9 - 692.5 = 183.4 kJ/mol

CC(F)CC(F)(F)F + O → OCC(F)CC(F)(F)F + [H][H]
Broken: C-H in CC(F)CC(F)(F)F 433.3, O-H in O 496.4
Formed: C-O in OCC(F)CC(F)(F)F 401.9, H-H in [H][H] 435.4
ΔH = 929.7 - 837.3 = 92.4 kJ/mol

SCNc1cccc(Br)c1 + N → Nc1cccc(NCS)c1 + Br
Broken: C-Br in SCNc1cccc(Br)c1 343.9, N-H in N 448.6
Formed: C-N in Nc1cccc(NCS)c1 436.1, Br-H in Br 364.7
ΔH = 792.5 - 800.8 = -8.3 kJ/mol